# Conformers, calculated (isolated molecules, atoms numbered as in the SMILES, hydrogens last, from a machine-learned potential, ±0.1 kcal/mol)

## CCOC[C@@H](C)[C@@]12CCC[C@@]1([N+](=O)[O-])[C@@H]1NCC[C@@H]1SC2

conformer: shape, ΔE (kcal/mol)
1: C1-C2-O3-C4 -178°; C2-O3-C4-C5 -177°; O3-C4-C5-C6 67°; C4-C5-C7-C8 -49°; C10-C11-N12-O13 -33°, 0.00
2: C1-C2-O3-C4 71°; C2-O3-C4-C5 175°; O3-C4-C5-C6 144°; C4-C5-C7-C8 -50°; C10-C11-N12-O13 -21°, 0.19
3: C1-C2-O3-C4 180°; C2-O3-C4-C5 178°; O3-C4-C5-C6 174°; C4-C5-C7-C8 89°; C10-C11-N12-O13 -3°, 0.62
4: C1-C2-O3-C4 73°; C2-O3-C4-C5 177°; O3-C4-C5-C6 68°; C4-C5-C7-C8 82°; C10-C11-N12-O13 1°, 0.79
5: C1-C2-O3-C4 71°; C2-O3-C4-C5 168°; O3-C4-C5-C6 -58°; C4-C5-C7-C8 -57°; C10-C11-N12-O13 159°, 0.89

## CCOC[C@@H](C)[C@@]12CCC[C@@]1([N+](=O)[O-])[C@@H]1NCC[C@H]1SC2

1: C1-C2-O3-C4 -179°; C2-O3-C4-C5 178°; O3-C4-C5-C6 147°; C4-C5-C7-C8 -56°; C10-C11-N12-O13 88°; C5 on C7 axial; C8 on C7 equatorial; C10 on C11 equatorial; N12 on C11 axial; N16 on C15 equatorial; C18 on C19 equatorial; hydrogen bond N16-H···O13 2.10 Å, 0.00
2: C1-C2-O3-C4 75°; C2-O3-C4-C5 167°; O3-C4-C5-C6 -63°; C4-C5-C7-C8 -68°; C10-C11-N12-O13 82°; C5 on C7 axial; C8 on C7 equatorial; C10 on C11 equatorial; N12 on C11 axial; N16 on C15 equatorial; C18 on C19 equatorial; hydrogen bond N16-H···O13 2.09 Å, 1.54
3: C1-C2-O3-C4 -179°; C2-O3-C4-C5 178°; O3-C4-C5-C6 51°; C4-C5-C7-C8 -65°; C10-C11-N12-O13 87°; C5 on C7 axial; C8 on C7 equatorial; C10 on C11 equatorial; N12 on C11 axial; N16 on C15 equatorial; C18 on C19 equatorial; hydrogen bond N16-H···O13 2.11 Å, 1.69
4: C1-C2-O3-C4 74°; C2-O3-C4-C5 176°; O3-C4-C5-C6 146°; C4-C5-C7-C8 -54°; C10-C11-N12-O13 88°; C5 on C7 axial; C8 on C7 equatorial; C10 on C11 equatorial; N12 on C11 axial; N16 on C15 equatorial; C18 on C19 equatorial; hydrogen bond N16-H···O13 2.09 Å, 1.83
5: C1-C2-O3-C4 173°; C2-O3-C4-C5 71°; O3-C4-C5-C6 46°; C4-C5-C7-C8 -57°; C10-C11-N12-O13 -85°; C5 on C7 axial; C8 on C7 equatorial; C10 on C11 equatorial; N12 on C11 axial; N16 on C15 equatorial; C18 on C19 equatorial; hydrogen bond N16-H···O14 2.10 Å, 2.18

## CCOC[C@@H](C)[C@@]12CCC[C@@]1([N+](=O)[O-])[C@H]1NCC[C@H]1SC2

1: C1-C2-O3-C4 -179°; C2-O3-C4-C5 179°; O3-C4-C5-C6 -50°; C4-C5-C7-C8 -48°; C10-C11-N12-O13 -33°, 0.00
2: C1-C2-O3-C4 180°; C2-O3-C4-C5 -179°; O3-C4-C5-C6 73°; C4-C5-C7-C8 -50°; C10-C11-N12-O13 -37°, 0.12
3: C1-C2-O3-C4 69°; C2-O3-C4-C5 162°; O3-C4-C5-C6 -52°; C4-C5-C7-C8 -49°; C10-C11-N12-O13 147°, 1.37
4: C1-C2-O3-C4 -71°; C2-O3-C4-C5 -175°; O3-C4-C5-C6 -50°; C4-C5-C7-C8 -49°; C10-C11-N12-O13 -34°, 1.52
5: C1-C2-O3-C4 -72°; C2-O3-C4-C5 -170°; O3-C4-C5-C6 153°; C4-C5-C7-C8 -42°; C10-C11-N12-O13 -33°; hydrogen bond N16-H···O3 1.97 Å, 2.41

## CCOC[C@@H](C)[C@]12CCC[C@@]1([N+](=O)[O-])[C@@H]1NCC[C@@H]1SC2

1: C1-C2-O3-C4 178°; C2-O3-C4-C5 -177°; O3-C4-C5-C6 172°; C4-C5-C7-C8 -40°; C10-C11-N12-O13 113°; C5 on C7 axial; C8 on C7 equatorial; C10 on C11 axial; N12 on C11 equatorial; N16 on C15 axial; C18 on C19 equatorial; hydrogen bond N16-H···O13 2.21 Å, 0.00
2: C1-C2-O3-C4 176°; C2-O3-C4-C5 -77°; O3-C4-C5-C6 165°; C4-C5-C7-C8 -49°; C10-C11-N12-O13 -61°; C5 on C7 axial; C8 on C7 equatorial; C10 on C11 axial; N12 on C11 equatorial; N16 on C15 axial; C18 on C19 equatorial; hydrogen bond N16-H···O14 2.20 Å, 0.05
3: C1-C2-O3-C4 -179°; C2-O3-C4-C5 176°; O3-C4-C5-C6 57°; C4-C5-C7-C8 172°; C10-C11-N12-O13 121°; hydrogen bond N16-H···O13 2.22 Å, 0.59
4: C1-C2-O3-C4 -86°; C2-O3-C4-C5 -82°; O3-C4-C5-C6 161°; C4-C5-C7-C8 171°; C10-C11-N12-O13 104°; hydrogen bond N16-H···O3 2.18 Å, 0.75
5: C1-C2-O3-C4 180°; C2-O3-C4-C5 -177°; O3-C4-C5-C6 68°; C4-C5-C7-C8 -46°; C10-C11-N12-O13 -61°; C5 on C7 axial; C8 on C7 equatorial; C10 on C11 axial; N12 on C11 equatorial; N16 on C15 axial; C18 on C19 equatorial; hydrogen bond N16-H···O14 2.21 Å, 0.98

## CCOC[C@@H](C)[C@@H]1C[C@H](Cl)CN1

1: C1-C2-O3-C4 -180°; C2-O3-C4-C5 173°; O3-C4-C5-C6 157°; C4-C5-C7-C8 165°; hydrogen bond N12-H···O3 2.14 Å, 0.00
2: C1-C2-O3-C4 178°; C2-O3-C4-C5 -178°; O3-C4-C5-C6 179°; C4-C5-C7-C8 -60°, 0.30
3: C1-C2-O3-C4 178°; C2-O3-C4-C5 178°; O3-C4-C5-C6 166°; C4-C5-C7-C8 179°; hydrogen bond N12-H···O3 2.05 Å, 0.47
4: C1-C2-O3-C4 -171°; C2-O3-C4-C5 -71°; O3-C4-C5-C6 -179°; C4-C5-C7-C8 -177°; hydrogen bond N12-H···O3 2.22 Å, 0.67
5: C1-C2-O3-C4 -178°; C2-O3-C4-C5 175°; O3-C4-C5-C6 161°; C4-C5-C7-C8 59°, 0.78

## CCOC[C@@H](C)[C@H]1C[C@@H](Cl)CN1

1: C1-C2-O3-C4 75°; C2-O3-C4-C5 172°; O3-C4-C5-C6 168°; C4-C5-C7-C8 -59°; hydrogen bond N12-H···O3 2.05 Å, 0.00
2: C1-C2-O3-C4 177°; C2-O3-C4-C5 -175°; O3-C4-C5-C6 -53°; C4-C5-C7-C8 -59°, 0.17
3: C1-C2-O3-C4 -179°; C2-O3-C4-C5 -178°; O3-C4-C5-C6 63°; C4-C5-C7-C8 64°, 0.20
4: C1-C2-O3-C4 -179°; C2-O3-C4-C5 -178°; O3-C4-C5-C6 -60°; C4-C5-C7-C8 167°; hydrogen bond N12-H···O3 2.21 Å, 0.75
5: C1-C2-O3-C4 178°; C2-O3-C4-C5 179°; O3-C4-C5-C6 64°; C4-C5-C7-C8 -57°, 0.75